## Conformers, computed (gas phase, atoms numbered as in the SMILES, hydrogens last, ±0.4 kJ/mol)

### C#CC/C=C\C(=O)CCO

| conformer | shape | relative energy (kJ/mol) |
| --- | --- | --- |
| 1 | C2-C3-C4-C5 176°; C4-C5-C6-O7 3°; C5-C6-C8-C9 -176°; C6-C8-C9-O10 -63°; C8-C9-O10-H20 66°; hydrogen bond O10-H···O7 2.15 Å | 0.00 |
| 2 | C2-C3-C4-C5 173°; C4-C5-C6-O7 4°; C5-C6-C8-C9 178°; C6-C8-C9-O10 63°; C8-C9-O10-H20 -67°; hydrogen bond O10-H···O7 2.16 Å | 0.00 |
| 3 | C2-C3-C4-C5 177°; C4-C5-C6-O7 2°; C5-C6-C8-C9 -179°; C6-C8-C9-O10 180°; C8-C9-O10-H20 -180° | 10.54 |

### CC(=O)[C@@]12C[C@@H](C(=O)O)CC[C@H]1C[C@@H]1CC[C@H]12

| conformer | shape | relative energy (kJ/mol) |
| --- | --- | --- |
| 1 | C1-C2-C4-C5 68°; C5-C6-C7-O8 -31°; C6-C7-O9-H24 179°; C2 on C4 axial; C17 on C4 equatorial; C7 on C6 axial; C13 on C12 equatorial | 0.00 |
| 2 | C1-C2-C4-C5 70°; C5-C6-C7-O8 147°; C6-C7-O9-H24 -177°; C2 on C4 axial; C17 on C4 equatorial; C7 on C6 axial; C13 on C12 equatorial | 4.85 |
| 3 | C1-C2-C4-C5 51°; C5-C6-C7-O8 114°; C6-C7-O9-H24 -178°; C2 on C4 axial; C17 on C4 equatorial; C7 on C6 axial; C13 on C12 equatorial | 5.09 |
| 4 | C1-C2-C4-C5 43°; C5-C6-C7-O8 34°; C6-C7-O9-H24 -176° | 6.05 |

### CC(=O)[C@@]12C[C@@H](C(=O)O)CC[C@H]1C[C@H]1CC[C@H]12

| conformer | shape | relative energy (kJ/mol) |
| --- | --- | --- |
| 1 | C1-C2-C4-C5 62°; C5-C6-C7-O8 -40°; C6-C7-O9-H24 179°; C2 on C4 axial; C17 on C4 equatorial; C7 on C6 axial; C13 on C12 equatorial | 0.00 |
| 2 | C1-C2-C4-C5 59°; C5-C6-C7-O8 -38°; C6-C7-O9-H24 179°; C2 on C4 axial; C17 on C4 equatorial; C7 on C6 axial; C13 on C12 equatorial | 2.28 |
| 3 | C1-C2-C4-C5 53°; C5-C6-C7-O8 118°; C6-C7-O9-H24 -178°; C2 on C4 axial; C17 on C4 equatorial; C7 on C6 axial; C13 on C12 equatorial | 3.08 |
| 4 | C1-C2-C4-C5 44°; C5-C6-C7-O8 111°; C6-C7-O9-H24 -179°; C2 on C4 axial; C17 on C4 equatorial; C7 on C6 axial; C13 on C12 equatorial | 3.33 |
| 5 | C1-C2-C4-C5 46°; C5-C6-C7-O8 34°; C6-C7-O9-H24 -176° | 4.09 |